## Computed enthalpies of isomers (gas phase, 298.15 K)

### C9H15NO5S (±0.011 eV)

{"isomer": "C[C@H]1O[C@H](NO)[C@@]2(C(=O)O)CCCO[C@H]2S1", "delta_h_relative_to_the_lowest_isomer_listed_ev": 0.000}
{"isomer": "C[C@H]1O[C@H](NO)[C@]2(C(=O)O)CCCO[C@@H]2S1", "delta_h_relative_to_the_lowest_isomer_listed_ev": 0.035}
{"isomer": "C[C@H]1O[C@@H](NO)[C@]2(C(=O)O)CCCO[C@@H]2S1", "delta_h_relative_to_the_lowest_isomer_listed_ev": 0.078}
{"isomer": "C[C@H]1O[C@H](NO)[C@@]2(C(=O)O)CCCO[C@@H]2S1", "delta_h_relative_to_the_lowest_isomer_listed_ev": 0.208}

### C13H17F3O (±0.03 eV)

{"isomer": "C[C@H](c1cccc(OC(F)(F)F)c1)C(C)(C)C", "delta_h_relative_to_the_lowest_isomer_listed_ev": 0.000}
{"isomer": "CC(C)(C)C[C@H](O)c1ccc(C(F)(F)F)cc1", "delta_h_relative_to_the_lowest_isomer_listed_ev": 0.013}
{"isomer": "CC(C)(C)c1ccc(C(F)(F)F)c(CCO)c1", "delta_h_relative_to_the_lowest_isomer_listed_ev": 0.037}
{"isomer": "CC(C)(C)COCc1ccc(C(F)(F)F)cc1", "delta_h_relative_to_the_lowest_isomer_listed_ev": 0.368}

### C12H24N2 (±0.01 eV)

{"isomer": "C[C@H]1CCNC[C@@H]1CC[C@H]1CCNC1", "delta_h_relative_to_the_lowest_isomer_listed_ev": 0.000}
{"isomer": "C[C@H]1CCNC[C@@H]1CC[C@@H]1CCNC1", "delta_h_relative_to_the_lowest_isomer_listed_ev": 0.018}
{"isomer": "C[C@H]1CCNC[C@H]1CC[C@H]1CCNC1", "delta_h_relative_to_the_lowest_isomer_listed_ev": 0.067}
{"isomer": "C[C@H]1CCNC[C@H]1CC[C@@H]1CCNC1", "delta_h_relative_to_the_lowest_isomer_listed_ev": 0.081}

### C19H25NO3 (±0.014 eV)

{"isomer": "O=C(Oc1ccncc1)[C@]12CCCCC[C@@]13CCC[C@H]3OCC2", "delta_h_relative_to_the_lowest_isomer_listed_ev": 0.000}
{"isomer": "O=C(Oc1ccncc1)[C@]12CCCCC[C@]13CCC[C@@H]3OCC2", "delta_h_relative_to_the_lowest_isomer_listed_ev": 0.148}
{"isomer": "O=C(Oc1ccncc1)[C@]12CCCCC[C@]13CCC[C@H]3OCC2", "delta_h_relative_to_the_lowest_isomer_listed_ev": 0.177}
{"isomer": "O=C(Oc1ccncc1)[C@]12CCCCC[C@@]13CCC[C@@H]3OCC2", "delta_h_relative_to_the_lowest_isomer_listed_ev": 0.820}

### C10H17BN4O3 (±0.012 eV)

{"isomer": "C[C@H](N)[C@]1(C#N)C[C@](C#N)(CCO)[C@@H](B(O)O)N1", "delta_h_relative_to_the_lowest_isomer_listed_ev": 0.000}
{"isomer": "C[C@H](N)[C@]1(C#N)C[C@](C#N)(CCO)[C@H](B(O)O)N1", "delta_h_relative_to_the_lowest_isomer_listed_ev": 0.055}
{"isomer": "C[C@H](N)[C@]1(C#N)C[C@@](C#N)(CCO)[C@@H](B(O)O)N1", "delta_h_relative_to_the_lowest_isomer_listed_ev": 0.060}
{"isomer": "C[C@H](N)[C@]1(C#N)C[C@@](C#N)(CCO)[C@H](B(O)O)N1", "delta_h_relative_to_the_lowest_isomer_listed_ev": 0.086}

### C11H19NO (±0.01 eV)

{"isomer": "C1C[C@H]2[C@@H]3CCOC[C@H]3CC[C@H]2N1", "delta_h_relative_to_the_lowest_isomer_listed_ev": 0.000}
{"isomer": "C1C[C@H]2[C@@H]3CCOC[C@H]3CC[C@@H]2N1", "delta_h_relative_to_the_lowest_isomer_listed_ev": 0.023}
{"isomer": "C1C[C@H]2[C@H]3CCOC[C@H]3CC[C@@H]2N1", "delta_h_relative_to_the_lowest_isomer_listed_ev": 0.133}
{"isomer": "C1C[C@H]2[C@H]3CCOC[C@@H]3CC[C@@H]2N1", "delta_h_relative_to_the_lowest_isomer_listed_ev": 0.411}

### C14H19F2N3O2 (±0.013 eV)

{"isomer": "CC(C)(C(=O)O)[C@H]1C[C@@H](NN)Cc2nc(C(F)F)ccc21", "delta_h_relative_to_the_lowest_isomer_listed_ev": 0.000}
{"isomer": "CC(C)(C(=O)O)[C@H]1C[C@H](NN)Cc2nc(C(F)F)ccc21", "delta_h_relative_to_the_lowest_isomer_listed_ev": 0.075}

### C8H9ClO2 (±0.009 eV)

{"isomer": "C#CC[C@H]1C(=O)OC[C@@H]1CCl", "delta_h_relative_to_the_lowest_isomer_listed_ev": 0.000}
{"isomer": "C#CC[C@H]1C(=O)OC[C@H]1CCl", "delta_h_relative_to_the_lowest_isomer_listed_ev": 0.058}